Computed reaction enthalpies from bond strengths (isolated molecules, 298.15 K, bond dissociation enthalpies in kJ/mol, ±2 kJ/mol):

CC(CC#N)OP(=O)(O)O + C → CCC#N + CCOP(=O)(O)O
Broken: C-C in CC(CC#N)OP(=O)(O)O 352.0, C-H in C 438.0
Formed: C-C in CCC#N 350.1, C-H in CCOP(=O)(O)O 411.3
ΔH = 790.0 - 761.4 = 28.6 kJ/mol

CC(C)C1CC(N)CCC1=O + [H][H] → CCC + NC1CCC(=O)CC1
Broken: C-C in CC(C)C1CC(N)CCC1=O 326.8, H-H in [H][H] 435.4
Formed: C-H in CCC 411.8, C-H in NC1CCC(=O)CC1 382.5
ΔH = 762.2 - 794.3 = -32.1 kJ/mol